A relaxed molecule, calculated positions (Å). Atoms in the order of the SMILES, hydrogens last

atom x y z
N1 -0.649 -2.133 2.567
C2 -0.635 -1.250 1.533
O3 -1.662 -0.765 1.089
C4 0.729 -0.955 1.020
C5 1.021 -0.116 0.010
C6 0.080 0.658 -0.776
C7 0.488 1.465 -1.773
C8 -0.485 2.238 -2.550
O9 -0.181 2.981 -3.458
H10 -1.535 -2.377 2.969
H11 0.190 -2.530 2.941
H12 1.551 -1.463 1.510
H13 2.065 0.001 -0.255
H14 -0.971 0.568 -0.537
H15 1.533 1.577 -2.037
H16 -1.539 2.102 -2.252

Bonds of each atom but hydrogen, with their lengths:
N1: C2 1.360, H10 1.003, H11 1.001
C2: N1 1.360, O3 1.219, C4 1.487
O3: C2 1.219
C4: C2 1.487, C5 1.345, H12 1.083
C5: C4 1.345, C6 1.450, H13 1.083
C6: C5 1.450, C7 1.346, H14 1.082
C7: C6 1.346, C8 1.466, H15 1.084
C8: C7 1.466, O9 1.212, H16 1.104
O9: C8 1.212

Double bonds: C2=O3, C4=C5, C6=C7, C8=O9

SMILES: NC(=O)/C=C\C=C\C=O